Calculated isomers of C4H5NOS2 (gas phase, 298.15 K, ±0.4 kcal/mol)

isomer: ΔH relative to the lowest isomer listed (kcal/mol)
OCc1csc(S)n1: 0.0
CSc1nc(S)co1: 7.1
CSc1coc(S)n1: 8.2
C[S@](=O)c1cncs1: 19.2
CSc1cc(S)no1: 30.6